One bond to hydrogen stretched or pressed, calculated positions (Å) and forces (kcal/mol/Å, ±0.2). Atoms in the order of the SMILES, hydrogens last

| molecule | bond | relaxed length (Å) | length (Å) | force on H, away from its neighbour (kcal/mol/Å) | energy above the relaxed shape (kcal/mol) |
| --- | --- | --- | --- | --- | --- |
| C=CO[C@@H](/C=C\C(N)=O)S(C)(=O)=O | C1–H15 | 1.079 | 0.994 | 89.6 | 3.5 |
| C1CC(CCCC2CC2)C1 | C5–H19 | 1.094 | 1.314 | -87.5 | 11.8 |
| N#Cc1ccc(CC(=N)OCCF)cc1 | C7–H18 | 1.090 | 0.959 | 146.7 | 8.4 |

C=CO[C@@H](/C=C\C(N)=O)S(C)(=O)=O

| atom | x (Å) | y (Å) | z (Å) | Fx (kcal/mol/Å) | Fy (kcal/mol/Å) | Fz (kcal/mol/Å) |
| --- | --- | --- | --- | --- | --- | --- |
| C1 | -0.332 | -0.139 | -3.766 | 83.2 | -16.0 | 13.6 |
| C2 | 0.195 | -0.099 | -2.551 | 2.4 | -0.5 | 0.4 |
| O3 | -0.582 | 0.232 | -1.462 | -0.1 | -0.3 | -1.3 |
| C4 | 0.038 | 0.172 | -0.207 | 0.0 | 0.0 | 0.6 |
| C5 | -0.697 | 1.088 | 0.712 | 0.8 | 0.0 | 0.4 |
| C6 | -0.172 | 1.850 | 1.676 | -0.2 | -0.2 | -0.2 |
| C7 | 1.271 | 2.016 | 2.028 | -0.8 | 0.8 | -0.1 |
| N8 | 2.028 | 0.893 | 2.074 | 1.3 | -0.9 | 0.3 |
| O9 | 1.711 | 3.134 | 2.229 | 0.0 | 0.1 | 0.0 |
| S10 | -0.002 | -1.558 | 0.378 | -0.4 | 0.7 | 0.4 |
| C11 | -1.719 | -1.953 | 0.394 | 0.4 | -0.5 | 0.3 |
| O12 | 0.645 | -2.358 | -0.618 | 0.3 | -0.4 | -0.3 |
| O13 | 0.487 | -1.572 | 1.734 | -0.1 | -0.1 | -0.2 |
| H14 | 0.299 | -0.379 | -4.605 | 1.3 | -0.2 | 0.7 |
| H15 | -1.296 | 0.048 | -3.919 | -86.8 | 16.9 | -14.3 |
| H16 | 1.233 | -0.311 | -2.335 | -0.2 | 0.0 | 0.4 |
| H17 | 1.108 | 0.393 | -0.252 | 0.2 | 0.0 | -0.1 |
| H18 | -1.760 | 1.150 | 0.513 | -0.5 | 0.1 | 0.0 |
| H19 | -0.822 | 2.522 | 2.219 | 0.0 | 0.1 | 0.0 |
| H20 | 2.969 | 1.010 | 2.410 | -0.6 | -0.1 | -0.3 |
| H21 | 1.595 | -0.016 | 2.155 | 0.0 | 0.1 | -0.1 |
| H22 | -2.115 | -1.815 | -0.608 | -0.1 | 0.1 | -0.2 |
| H23 | -2.223 | -1.325 | 1.123 | -0.1 | 0.2 | 0.1 |
| H24 | -1.773 | -2.998 | 0.690 | 0.0 | 0.0 | -0.2 |

C1CC(CCCC2CC2)C1

| atom | x (Å) | y (Å) | z (Å) | Fx (kcal/mol/Å) | Fy (kcal/mol/Å) | Fz (kcal/mol/Å) |
| --- | --- | --- | --- | --- | --- | --- |
| C1 | -0.776 | -0.611 | 3.934 | 0.6 | 0.4 | -0.1 |
| C2 | 0.660 | -0.649 | 3.365 | -0.5 | -0.3 | 0.5 |
| C3 | 0.049 | -0.708 | 1.948 | 0.1 | 0.3 | 0.0 |
| C4 | 0.719 | 0.041 | 0.818 | -0.8 | -6.1 | -1.6 |
| C5 | -0.101 | 0.025 | -0.464 | -8.1 | -68.4 | -20.8 |
| C6 | 0.559 | 0.791 | -1.603 | -0.9 | -6.2 | -1.8 |
| C7 | -0.249 | 0.761 | -2.872 | -0.3 | 0.5 | -0.3 |
| C8 | 0.436 | 0.915 | -4.198 | -0.5 | 0.1 | -0.2 |
| C9 | -0.125 | -0.422 | -3.787 | 0.1 | 0.0 | -0.2 |
| C10 | -1.257 | -0.132 | 2.547 | -0.6 | 0.0 | -0.1 |
| H11 | -1.138 | -1.615 | 4.150 | -0.1 | 0.0 | 0.1 |
| H12 | -0.970 | 0.029 | 4.792 | 0.0 | -0.2 | -0.2 |
| H13 | 1.316 | -1.459 | 3.677 | 0.1 | 0.1 | -0.1 |
| H14 | 1.169 | 0.303 | 3.522 | 0.2 | 0.3 | 0.1 |
| H15 | -0.112 | -1.750 | 1.662 | 0.1 | 0.3 | -0.2 |
| H16 | 0.887 | 1.078 | 1.131 | -0.8 | 0.5 | -0.9 |
| H17 | 1.707 | -0.390 | 0.626 | -0.2 | 0.4 | 0.1 |
| H18 | -1.089 | 0.451 | -0.267 | -1.1 | -4.7 | -1.3 |
| H19 | -0.301 | -1.218 | -0.840 | 12.4 | 82.9 | 25.1 |
| H20 | 0.729 | 1.826 | -1.295 | -0.7 | 0.0 | 1.1 |
| H21 | 1.546 | 0.362 | -1.805 | -0.1 | 0.3 | 0.1 |
| H22 | -1.237 | 1.199 | -2.796 | 0.1 | -0.2 | 0.1 |
| H23 | 1.509 | 1.032 | -4.188 | 0.3 | -0.1 | -0.1 |
| H24 | -0.074 | 1.457 | -4.980 | 0.3 | 0.0 | 0.2 |
| H25 | 0.576 | -1.193 | -3.503 | 0.0 | 0.1 | 0.1 |
| H26 | -1.007 | -0.777 | -4.298 | 0.1 | 0.1 | 0.3 |
| H27 | -1.252 | 0.958 | 2.485 | 0.0 | -0.3 | 0.1 |
| H28 | -2.208 | -0.507 | 2.174 | 0.3 | 0.1 | 0.0 |

N#Cc1ccc(CC(=N)OCCF)cc1

| atom | x (Å) | y (Å) | z (Å) | Fx (kcal/mol/Å) | Fy (kcal/mol/Å) | Fz (kcal/mol/Å) |
| --- | --- | --- | --- | --- | --- | --- |
| N1 | 5.728 | 2.404 | 0.280 | -0.6 | -0.3 | 0.0 |
| C2 | 4.615 | 2.121 | 0.131 | 1.0 | 0.4 | 0.0 |
| C3 | 3.236 | 1.776 | -0.057 | -0.5 | -0.3 | -0.2 |
| C4 | 2.810 | 1.248 | -1.277 | -0.5 | 0.4 | 0.8 |
| C5 | 1.472 | 0.926 | -1.454 | 0.2 | 0.3 | -0.3 |
| C6 | 0.547 | 1.124 | -0.429 | 0.8 | -0.1 | 2.5 |
| C7 | -0.891 | 0.743 | -0.621 | 38.3 | -20.5 | 132.3 |
| C8 | -1.183 | -0.700 | -0.282 | 2.1 | -0.7 | 3.2 |
| N9 | -0.390 | -1.595 | 0.138 | -0.5 | -0.9 | -0.2 |
| O10 | -2.488 | -0.948 | -0.493 | -0.6 | 0.1 | -0.3 |
| C11 | -2.937 | -2.276 | -0.209 | -0.1 | 0.1 | -0.9 |
| C12 | -3.179 | -2.486 | 1.259 | -0.5 | -0.4 | 0.3 |
| F13 | -4.238 | -1.694 | 1.680 | 0.1 | 0.0 | 0.0 |
| C14 | 0.987 | 1.648 | 0.786 | 0.0 | 0.0 | 0.6 |
| C15 | 2.321 | 1.975 | 0.979 | 0.2 | 0.3 | -0.4 |
| H16 | 3.524 | 1.099 | -2.073 | 0.3 | -0.1 | -0.4 |
| H17 | 1.143 | 0.519 | -2.401 | -0.1 | -0.3 | -0.1 |
| H18 | -1.164 | 0.888 | -1.529 | -41.2 | 22.1 | -139.1 |
| H19 | -1.541 | 1.360 | 0.001 | 0.8 | -0.5 | 2.2 |
| H20 | 0.550 | -1.220 | 0.221 | 0.2 | 0.2 | 0.1 |
| H21 | -2.204 | -2.998 | -0.564 | 0.0 | -0.1 | 0.1 |
| H22 | -3.869 | -2.380 | -0.758 | 0.1 | 0.1 | 0.2 |
| H23 | -2.303 | -2.222 | 1.844 | 0.3 | 0.2 | 0.2 |
| H24 | -3.446 | -3.527 | 1.441 | 0.2 | 0.3 | -0.2 |
| H25 | 0.278 | 1.804 | 1.588 | 0.3 | -0.2 | -0.5 |
| H26 | 2.658 | 2.387 | 1.919 | 0.0 | -0.1 | 0.0 |